## Bonds broken and formed (computed, isolated molecules, 298.15 K, bond dissociation enthalpies in kcal/mol, machine-learned potential, ±0.6 kcal/mol)

NC(N)C(=O)OCC=O + OO (hydrogen peroxide) -> NC(N)C(=O)OCC(=O)O + O (water); broken C-H in NC(N)C(=O)OCC=O 88.9, O-O in OO (hydrogen peroxide) 50.1; formed C-O in NC(N)C(=O)OCC(=O)O 108.6, H-O in O (water) 118.6; ΔH 139.0 - 227.2 = -88.2 kcal/mol

C#CCC=Cc1cccc(C(C)C)c1 + S (hydrogen sulfide) -> C#CS (mercaptoacetylene) + CC=Cc1cccc(C(C)C)c1; broken C-C in C#CCC=Cc1cccc(C(C)C)c1 105.5, S-H in S (hydrogen sulfide) 90.9; formed C-S in C#CS (mercaptoacetylene) 107.5, C-H in CC=Cc1cccc(C(C)C)c1 82.7; ΔH 196.4 - 190.2 = 6.2 kcal/mol

O=Cc1cnc(-c2ccccc2)nc1 + F (hydrogen fluoride) -> O=CF + c1ccc(-c2ncccn2)cc1; broken C-C in O=Cc1cnc(-c2ccccc2)nc1 99.5, F-H in F (hydrogen fluoride) 136.3; formed C-F in O=CF 120.5, C-H in c1ccc(-c2ncccn2)cc1 114.8; ΔH 235.8 - 235.3 = 0.5 kcal/mol

NCCC(N)CCN + Br (hydrogen bromide) -> NBr + CCC(N)CCN; broken N-C in NCCC(N)CCN 84.7, Br-H in Br (hydrogen bromide) 87.2; formed N-Br in NBr 52.1, C-H in CCC(N)CCN 101.0; ΔH 171.9 - 153.1 = 18.8 kcal/mol